Bonds broken and formed, computed (gas phase, 298.15 K, bond dissociation enthalpies in kcal/mol, ±0.5 kcal/mol)

OB(O)N1CCCSC1 + chlorine (ClCl) -> OB(O)N1CCCSC1Cl + hydrogen chloride (Cl): ΔH -30.1 kcal/mol
  broken: C-H in OB(O)N1CCCSC1 90.7, Cl-Cl in chlorine (ClCl) 57.8
  formed: C-Cl in OB(O)N1CCCSC1Cl 75.6, H-Cl in hydrogen chloride (Cl) 103.0